Calculated geometry (gas phase, Å, at the energy minimum)

CC(C)[C@]1(N(C)C)C[C@@H](S(=O)(=O)CN)CO1, C10H22N2O3S:

38
CC(C)[C@]1(N(C)C)C[C@@H](S(=O)(=O)CN)CO1 C10H22N2O3S
H -0.020 -2.023 -4.217
C -0.926 1.317 1.491
H -1.329 -1.594 -0.552
H 1.737 0.985 3.117
H -2.177 -0.428 1.817
H 2.880 -0.331 1.352
H 2.542 0.005 -0.351
O 0.075 -3.598 -1.842
H -0.717 1.408 2.558
H 1.478 -2.050 0.529
H -1.836 3.269 1.406
H -2.479 -1.435 -3.885
C -0.520 -1.570 -3.354
C 2.666 0.463 0.626
H -2.556 0.451 0.327
O 0.288 -0.730 1.609
H -0.866 0.691 -0.983
N 1.499 1.254 1.014
H 3.529 1.124 0.579
C -0.011 0.149 -0.587
C 1.749 1.774 2.356
C -2.245 0.560 1.368
C 0.248 0.526 0.889
H 0.852 0.395 -1.198
C -1.057 2.710 0.886
S 0.406 -2.206 -1.970
H 2.735 2.234 2.359
C -0.267 -1.355 -0.567
O 1.774 -1.809 -2.153
H 1.028 2.540 2.628
H -0.128 3.272 0.938
H -2.065 -2.880 -3.232
H -3.031 1.114 1.880
N -1.920 -1.880 -3.172
C 0.426 -1.820 0.717
H -1.347 2.651 -0.165
H -0.361 -0.493 -3.380
H -0.055 -2.689 1.158

Rotational constants (GHz): 0.804, 0.327, 0.282

COC(=O)[C@H]1C[C@H]1/C=C\CF, C8H11FO2:

22
COC(=O)[C@H]1C[C@H]1/C=C\CF C8H11FO2
H -1.913 0.032 -3.320
H -1.748 0.062 2.576
C 3.372 -1.423 0.626
C -1.191 1.315 -1.771
H -0.430 1.271 2.169
H 3.553 -0.815 -0.256
H -2.713 -0.216 -1.759
H 3.830 -0.945 1.488
C -0.698 1.127 -0.543
H 3.763 -2.424 0.489
C -0.143 -0.696 1.248
O 1.965 -1.586 0.836
C 1.301 -0.440 1.055
C -1.152 0.123 0.435
H 0.116 1.761 -0.215
F -3.301 1.384 -2.819
O 1.834 0.642 1.079
C -0.968 0.374 1.900
C -2.275 0.528 -2.419
H -0.403 -1.729 1.414
H -0.771 2.105 -2.380
H -2.027 -0.451 0.167

Rotational constants (GHz): 2.202, 0.470, 0.435

COC(=O)[C@H]1C[C@@H]1/C=C/CF, C8H11FO2:

22
COC(=O)[C@H]1C[C@@H]1/C=C/CF C8H11FO2
H -3.839 2.175 -2.016
F -4.183 0.205 -1.993
C 0.341 -0.475 0.578
C -3.262 1.251 -2.042
H 4.179 -1.529 0.364
H 3.701 -3.233 0.609
H 0.123 0.941 2.256
O 2.492 0.143 1.393
C -0.030 0.908 0.063
O 2.159 -1.937 0.613
C -1.010 1.005 -1.040
H -2.765 1.228 0.099
H 0.821 1.574 0.001
C -2.327 1.157 -0.890
H -0.604 0.946 -2.045
C 3.533 -2.207 0.914
H -2.731 1.181 -2.989
H 3.715 -2.087 1.979
H -1.459 0.260 1.627
H -0.193 -1.318 0.168
C 1.763 -0.691 0.914
C -0.426 0.504 1.437

Rotational constants (GHz): 3.004, 0.378, 0.358